**Effects of one substituent (calculated, isolated molecules, 298.15 K, from a machine-learned potential, ±2 kJ/mol)**

**Bond dissociation enthalpy**

substituent	molecule	product	bond dissociation enthalpy (kJ/mol)
silyl	O=S(=O)(OC[SiH3])c1ccccc1	O=S(=O)(O[CH][SiH3])c1ccccc1 + [H]	397
hydroxy	O=S(=O)(OCO)c1ccccc1	O=S(=O)(O[CH]O)c1ccccc1 + [H]	407
methylsulfonyl	CS(=O)(=O)COS(=O)(=O)c1ccccc1	CS(=O)(=O)[CH]OS(=O)(=O)c1ccccc1 + [H]	412
fluoromethyl	O=S(=O)(OCCF)c1ccccc1	O=S(=O)(O[CH]CF)c1ccccc1 + [H]	413
trifluoromethoxy	O=S(=O)(OCOC(F)(F)F)c1ccccc1	O=S(=O)(O[CH]OC(F)(F)F)c1ccccc1 + [H]	429

**Deprotonation enthalpy**

substituent	molecule	product	deprotonation enthalpy (kJ/mol)
methylsulfonyl	CS(=O)(=O)CCCCCC=O	CS(=O)(=O)CCCC[CH-]C=O	1462
hydroxymethyl	O=CCCCCCCO	O=C[CH-]CCCCCO	1474
trifluoromethyl	O=CCCCCCC(F)(F)F	O=C[CH-]CCCCC(F)(F)F	1486
aminomethyl	NCCCCCCC=O	NCCCCC[CH-]C=O	1514
benzyl	O=CCCCCCCc1ccccc1	O=C[CH-]CCCCCc1ccccc1	1515

**Proton affinity**

substituent	molecule	product	proton affinity (kJ/mol)
H	ON1CCCC1	O[NH+]1CCCC1	911
hydroxy	OC1CCN(O)C1	OC1CC[NH+](O)C1	924
dimethylamino	CN(C)C1CCN(O)C1	CN(C)C1CC[NH+](O)C1	931
amino	NC1CCN(O)C1	NC1CC[NH+](O)C1	934
acetoxy	CC(=O)OC1CCN(O)C1	CC(=O)OC1CC[NH+](O)C1	935